Calculated isomers (isolated molecules, 298.15 K):

**C8H12O2 (±0.2 kcal/mol)**

isomer,ΔH relative to the lowest isomer listed (kcal/mol)
CCOC(=O)/C=C\C1CC1,0.7
CCOC(=O)/C=C/C1CC1,0.0

**C7H12 (±0.3 kcal/mol)**

isomer,ΔH relative to the lowest isomer listed (kcal/mol)
C=C(/C=C/C)CC,1.0
C#CCCC(C)C,17.7
C=C/C=C/C(C)C,1.9
C=C(C)C/C=C/C,3.7
C=C(C)/C(C)=C/C,0.0
CC#CCC(C)C,13.3

**C8H11BN4O2S (±0.7 kcal/mol)**

isomer,ΔH relative to the lowest isomer listed (kcal/mol)
CC(C)[C@@H](S)c1nc(B(O)O)nnc1C#N,14.9
CC(C)(CB(O)O)c1ncnc2snnc12,0.0

**C19H18N2O2 (±0.3 kcal/mol)**

isomer,ΔH relative to the lowest isomer listed (kcal/mol)
O=C(O[C@@H]1Cc2ccccc2N1)[C@@H]1CC[C@@H]2c3cnccc3[C@H]21,28.3
O=C(O[C@@H]1Cc2ccccc2N1)[C@@H]1CC[C@H]2c3cnccc3[C@@H]12,0.0

**C10H13FO3 (±0.6 kcal/mol)**

isomer,ΔH relative to the lowest isomer listed (kcal/mol)
COCOCOCc1ccc(F)cc1,14.1
COC[C@@](O)(OC)c1ccc(F)cc1,4.0
COC(CF)(OC)Oc1ccccc1,10.1
COC[C@@H](O)[C@H](O)c1ccc(F)cc1,0.0

**C13H16O2 (±0.2 kcal/mol)**

isomer,ΔH relative to the lowest isomer listed (kcal/mol)
C=C[C@@H](O/C=C\c1ccco1)C1CCC1,0.0
C=C[C@@H](O/C=C/c1ccco1)C1CCC1,1.4

**C12H16FNO2 (±0.3 kcal/mol)**

isomer,ΔH relative to the lowest isomer listed (kcal/mol)
CO/C(CCF)=N/Cc1ccc(OC)cc1,0.0
CO/C(CCF)=N\Cc1ccc(OC)cc1,3.9

**C9H9F4N7O4 (±0.3 kcal/mol)**

isomer,ΔH relative to the lowest isomer listed (kcal/mol)
CO[C@@H](O)[C@@H](N)c1nc(/N=C(\OC(F)(F)F)c2nnc(F)[nH]2)no1,2.7
CO[C@@H](O)[C@@H](N)c1nc(/N=C(/OC(F)(F)F)c2nnc(F)[nH]2)no1,0.0
CO[C@@H](O)[C@H](N)c1nc(/N=C(/OC(F)(F)F)c2nnc(F)[nH]2)no1,2.4
CO[C@@H](O)[C@H](N)c1nc(/N=C(\OC(F)(F)F)c2nnc(F)[nH]2)no1,3.6